Calculated interaction energies (isolated molecules, molecules kept rigid in the shapes that they have in contact, zero with the same shapes far apart, from a machine-learned potential, ±0.1 kcal/mol):

methylamine (CN) and carbon dioxide (O=C=O), N···C

distance (Å)	interaction energy (kcal/mol)
2.46	-1.5
2.66	-3.3
2.86	-3.8
3.06	-3.5
3.26	-3.1
3.56	-2.3
3.86	-1.7
4.36	-1.0
4.86	-0.6
5.86	-0.2
6.86	-0.1
8.86	0.0

methylamine (CN) and fluoroform (FC(F)F), N···H

distance (Å)	interaction energy (kcal/mol)
1.88	-2.3
2.08	-4.5
2.28	-5.0
2.48	-4.7
2.68	-4.2
2.98	-3.3
3.28	-2.5
3.78	-1.6
4.28	-1.1
5.28	-0.5
6.28	-0.3
8.28	-0.1

pyrrole (c1cc[nH]c1) and dimethyl ether (COC), H···O

distance (Å)	interaction energy (kcal/mol)
1.51	-1.8
1.71	-5.7
1.91	-6.5
2.11	-6.1
2.31	-5.3
2.61	-4.0
2.91	-3.0
3.41	-1.8
3.91	-1.2
4.91	-0.6
5.91	-0.3
7.91	-0.1